**Reaction energies, calculated (gas phase, 298.15 K, from a machine-learned potential, ±0.03 eV)**

reaction: heat of reaction (eV) | ΔG (eV)
- CC(=O)Nc1cc(O)ccn1 + ClCl -> O=C(CCl)Nc1cc(O)ccn1 + Cl: -1.132 | -1.080
- CC(=O)Nc1cc(O)ccn1 + O[N+](=O)[O-] -> CC(=O)Nc1nccc(O)c1[N+](=O)[O-] + O: -1.101 | -0.980
- CC(=O)Nc1cc(O)ccn1 + C -> CC + O=CNc1cc(O)ccn1: 0.388 | 0.383
- CC(=O)Nc1cc(O)ccn1 + ClCl -> CC(=O)Nc1nccc(O)c1Cl + Cl: -1.092 | -1.039
- CC(=O)C1CCCC(C(N)=O)O1 + ClCl -> CC(=O)C1(Cl)CCCC(C(N)=O)O1 + Cl: -1.427 | -1.392
- CC(=O)C1CCCC(C(N)=O)O1 + ClCl -> CC(=O)C1OC(C(N)=O)CCC1Cl + Cl: -1.253 | -1.214
- CC(=O)C1CCCC(C(N)=O)O1 + O -> CC(=O)C1CCCC(C(=O)O)O1 + N: 0.194 | 0.207
- CC(=O)C1CCCC(C(N)=O)O1 + CO -> COC(C)(O)C1CCCC(C(N)=O)O1: -0.437 | 0.157
- NCc1ccccc1C(N)=O + ClCl -> NCc1cc(Cl)ccc1C(N)=O + Cl: -1.276 | -1.254
- NCc1ccccc1C(N)=O + C -> CN + Cc1ccccc1C(N)=O: 0.311 | 0.183
- NCc1ccccc1C(N)=O + C -> Cc1ccccc1CN + NC=O: 0.453 | 0.303
- NCc1ccccc1C(N)=O + ClCl -> NC(=O)c1ccccc1C(N)Cl + Cl: -1.410 | -1.389
- COCC(O)C(O)c1ccc(C(F)(F)F)cc1 + C -> COCC(O)CO + Cc1ccc(C(F)(F)F)cc1: 0.252 | 0.088
- COCC(O)C(O)c1ccc(C(F)(F)F)cc1 + O[N+](=O)[O-] -> COCC(O)C(O)c1ccc(C(F)(F)F)cc1[N+](=O)[O-] + O: -1.122 | -1.021
- COCC(O)C(O)c1ccc(C(F)(F)F)cc1 + C -> CCOC + OCC(O)c1ccc(C(F)(F)F)cc1: 0.337 | 0.201
- COCC(O)C(O)c1ccc(C(F)(F)F)cc1 -> COCC(=O)C(O)c1ccc(C(F)(F)F)cc1 + [H][H]: 0.795 | 0.401